## Isomers, computed (gas phase, 298.15 K, ±1.8 kJ/mol)

### C7H14ClNO2S

{"isomer": "NS(=O)(=O)[C@@H]1CCC[C@@H](Cl)CC1", "delta_h_relative_to_the_lowest_isomer_listed_kj_per_mol": 0}
{"isomer": "CS(=O)(=O)[C@@H]1CC[C@@H](Cl)C[C@H]1N", "delta_h_relative_to_the_lowest_isomer_listed_kj_per_mol": 5}
{"isomer": "NS(=O)(=O)[C@@H]1CCCCC[C@@H]1Cl", "delta_h_relative_to_the_lowest_isomer_listed_kj_per_mol": 10}
{"isomer": "CS[C@@]1(Cl)C[C@@H](CN)CO[C@@H]1O", "delta_h_relative_to_the_lowest_isomer_listed_kj_per_mol": 45}

### C13H15ClN2O5S

{"isomer": "N#C[C@@H]1C[C@H](S(=O)(=O)Nc2cccc(CCO)c2)O[C@@H](Cl)O1", "delta_h_relative_to_the_lowest_isomer_listed_kj_per_mol": 0}
{"isomer": "N#C[C@@H]1C[C@@H](S(=O)(=O)Nc2cccc(CCO)c2)O[C@H](Cl)O1", "delta_h_relative_to_the_lowest_isomer_listed_kj_per_mol": 10}
{"isomer": "N#C[C@@H]1C[C@@H](S(=O)(=O)Nc2cccc(CCO)c2)O[C@@H](Cl)O1", "delta_h_relative_to_the_lowest_isomer_listed_kj_per_mol": 14}
{"isomer": "N#C[C@@H]1C[C@H](S(=O)(=O)Nc2cccc(CCO)c2)O[C@H](Cl)O1", "delta_h_relative_to_the_lowest_isomer_listed_kj_per_mol": 21}